Enthalpies of isomers (computed, gas phase, 298.15 K)

C5H8BrF3 (±1.7 kJ/mol)

isomer: enthalpy above the lowest of these (kJ/mol)
- C[C@H](Br)CCC(F)(F)F: 0.0
- CC(C)(Br)CC(F)(F)F: 3.9
- CC(C)(CBr)C(F)(F)F: 4.7

C11H11NO5 (±1.1 kJ/mol)

- COC(=O)/C=N/OC(=O)COc1ccccc1: 0.0
- COC(=O)/C=N\OC(=O)COc1ccccc1: 3.7

C8H17N3O (±2 kJ/mol)

- CC[C@]1(N)[C@@H](NC(C)=O)CN1C: 0.0
- CC(=O)C[C@]1(N)CCC[C@H]1NN: 56.5

C15H24F3NO4S (±4 kJ/mol)

- C=C[C@]1([C@H](C)CN(C)CCC(=O)O)C[C@@H](OC(F)(F)F)[C@@H](OC)S1: 0.0
- O=S(=O)(NC1CCCCCCC1)[C@H]1C[C@H]2[C@H](OC(F)(F)F)OC[C@H]21: 33.5
- O=[N+]([O-])[C@H]1CC[C@](F)(CCC[C@H]2C[C@@H]([C@@H](O)CO)[C@H](C(F)F)C2)S1: 192.2